Calculated bonds broken and formed (gas phase, 298.15 K, bond dissociation enthalpies in kJ/mol, ±2 kJ/mol):

COC(=O)c1cc(CN)no1 + hydrogen bromide (Br) -> NBr + COC(=O)c1cc(C)no1
Broken: N-C in COC(=O)c1cc(CN)no1 320.6, Br-H in hydrogen bromide (Br) 364.7
Formed: N-Br in NBr 217.8, C-H in COC(=O)c1cc(C)no1 390.0
ΔH = 685.3 - 607.8 = 77.5 kJ/mol